Conformers, computed (isolated molecules, atoms numbered as in the SMILES, hydrogens last, ±0.004 eV)

NS(=O)(=O)c1ccc2c(c1)CC2

conformer: shape | relative energy (eV)
1: H13-N1-S2-O3 50°; N1-S2-C5-C6 92° | 0.000
2: H13-N1-S2-O3 -129°; N1-S2-C5-C6 90° | 0.003

NS(=O)(=O)c1ccc2c(c1)CCC2

1: H14-N1-S2-O3 -179°; N1-S2-C5-C6 -88° | 0.000
2: H14-N1-S2-O3 -2°; N1-S2-C5-C6 89° | 0.004

NS(=O)(=O)c1ccc2c(ccc3cc[nH]c32)c1

1: H18-N1-S2-O3 -143°; N1-S2-C5-C6 72° | 0.000
2: H18-N1-S2-O3 -50°; N1-S2-C5-C6 84° | 0.001